**Conformers (computed, isolated molecules, atoms numbered as in the SMILES, hydrogens last, machine-learned potential, ±0.4 kJ/mol)**

CCC[C@@H](CN)C1CCC1

| conformer | shape | ΔE (kJ/mol) |
| --- | --- | --- |
| 1 | C1-C2-C3-C4 175°; C2-C3-C4-C5 68°; C3-C4-C5-N6 -169°; C4-C5-N6-H21 -69°; C3-C4-C7-C8 61° | 0.0 |
| 2 | C1-C2-C3-C4 -176°; C2-C3-C4-C5 164°; C3-C4-C5-N6 63°; C4-C5-N6-H21 -71°; C3-C4-C7-C8 178° | 0.2 |
| 3 | C1-C2-C3-C4 -63°; C2-C3-C4-C5 170°; C3-C4-C5-N6 -64°; C4-C5-N6-H21 61°; C3-C4-C7-C8 178° | 2.4 |
| 4 | C1-C2-C3-C4 173°; C2-C3-C4-C5 57°; C3-C4-C5-N6 -87°; C4-C5-N6-H21 -175°; C3-C4-C7-C8 168° | 3.3 |
| 5 | C1-C2-C3-C4 56°; C2-C3-C4-C5 60°; C3-C4-C5-N6 -179°; C4-C5-N6-H21 180°; C3-C4-C7-C8 57° | 3.9 |

Cl[C@@H]1SCC[C@@H]1Cc1ccccc1

| conformer | shape | ΔE (kJ/mol) |
| --- | --- | --- |
| 1 | C5-C6-C7-C8 177°; C6-C7-C8-C9 -72° | 0.0 |
| 2 | C5-C6-C7-C8 68°; C6-C7-C8-C9 79° | 2.3 |
| 3 | C5-C6-C7-C8 60°; C6-C7-C8-C9 -111° | 10.8 |
| 4 | C5-C6-C7-C8 -41°; C6-C7-C8-C9 73° | 19.6 |

Cl[C@@H]1SCC[C@H]1Cc1ccccc1

| conformer | shape | ΔE (kJ/mol) |
| --- | --- | --- |
| 1 | C5-C6-C7-C8 178°; C6-C7-C8-C9 74° | 0.0 |
| 2 | C5-C6-C7-C8 -63°; C6-C7-C8-C9 108° | 1.4 |
| 3 | C5-C6-C7-C8 -65°; C6-C7-C8-C9 103° | 4.8 |
| 4 | C5-C6-C7-C8 62°; C6-C7-C8-C9 -88° | 5.2 |
| 5 | C5-C6-C7-C8 -178°; C6-C7-C8-C9 -104° | 11.6 |

C#C[C@@]1(CCC[C@H]2CSc3ncccc32)CCCS1

| conformer | shape | ΔE (kJ/mol) |
| --- | --- | --- |
| 1 | C2-C3-C4-C5 -60°; C3-C4-C5-C6 -179°; C4-C5-C6-C7 -63°; C5-C6-C7-C8 -177° | 0.0 |
| 2 | C2-C3-C4-C5 -61°; C3-C4-C5-C6 177°; C4-C5-C6-C7 -178°; C5-C6-C7-C8 177° | 0.2 |
| 3 | C2-C3-C4-C5 -60°; C3-C4-C5-C6 179°; C4-C5-C6-C7 178°; C5-C6-C7-C8 60° | 0.9 |
| 4 | C2-C3-C4-C5 -59°; C3-C4-C5-C6 180°; C4-C5-C6-C7 62°; C5-C6-C7-C8 56° | 1.0 |
| 5 | C2-C3-C4-C5 61°; C3-C4-C5-C6 -179°; C4-C5-C6-C7 179°; C5-C6-C7-C8 61° | 3.5 |

NC(=O)OB(O)c1ccncc1

| conformer | shape | ΔE (kJ/mol) |
| --- | --- | --- |
| 1 | H13-N1-C2-O3 0°; N1-C2-O4-B5 -180°; C2-O4-B5-O6 0°; O4-B5-O6-H15 0°; O4-B5-C7-C8 180°; hydrogen bond O6-H···O3 1.83 Å | 0.0 |
| 2 | H13-N1-C2-O3 -169°; N1-C2-O4-B5 150°; C2-O4-B5-O6 147°; O4-B5-O6-H15 -7°; O4-B5-C7-C8 168° | 31.3 |
| 3 | H13-N1-C2-O3 -169°; N1-C2-O4-B5 -11°; C2-O4-B5-O6 0°; O4-B5-O6-H15 -180°; O4-B5-C7-C8 0°; hydrogen bond N1-H···O6 1.97 Å | 36.8 |

N/C=C/COO

| conformer | shape | ΔE (kJ/mol) |
| --- | --- | --- |
| 1 | H7-N1-C2-C3 -18°; C2-C3-C4-O5 107°; C3-C4-O5-O6 -70°; C4-O5-O6-H13 80° | 0.0 |
| 2 | H7-N1-C2-C3 152°; C2-C3-C4-O5 109°; C3-C4-O5-O6 172°; C4-O5-O6-H13 116° | 4.3 |
| 3 | H7-N1-C2-C3 152°; C2-C3-C4-O5 109°; C3-C4-O5-O6 178°; C4-O5-O6-H13 -111° | 4.4 |
| 4 | H7-N1-C2-C3 -20°; C2-C3-C4-O5 -114°; C3-C4-O5-O6 67°; C4-O5-O6-H13 121° | 5.4 |
| 5 | H7-N1-C2-C3 19°; C2-C3-C4-O5 104°; C3-C4-O5-O6 68°; C4-O5-O6-H13 -105° | 6.0 |